## Bond lengths and angles of N#Cc1ccc(CC(=O)OO)cc1, computed (isolated molecules, atoms numbered as in the SMILES, hydrogens last)

{"bond": "N1#C2", "length_angstrom": 1.158}
{"bond": "C2-C3", "length_angstrom": 1.434}
{"bond": "C3:C4", "length_angstrom": 1.396}
{"bond": "C4:C5", "length_angstrom": 1.386}
{"bond": "C5:C6", "length_angstrom": 1.395}
{"bond": "C6-C7", "length_angstrom": 1.509}
{"bond": "C7-C8", "length_angstrom": 1.505}
{"bond": "C8=O9", "length_angstrom": 1.206}
{"bond": "C8-O10", "length_angstrom": 1.343}
{"bond": "O10-O11", "length_angstrom": 1.437}
{"bond": "C6:C12", "length_angstrom": 1.392}
{"bond": "C12:C13", "length_angstrom": 1.388}
{"bond": "C13:C3", "length_angstrom": 1.394}
{"bond": "C4-H14", "length_angstrom": 1.080}
{"bond": "C5-H15", "length_angstrom": 1.081}
{"bond": "C7-H16", "length_angstrom": 1.089}
{"bond": "C7-H17", "length_angstrom": 1.087}
{"bond": "O11-H18", "length_angstrom": 0.980}
{"bond": "C12-H19", "length_angstrom": 1.081}
{"bond": "C13-H20", "length_angstrom": 1.080}

{"angle": "N1-C2-C3", "value_degrees": 179.9}
{"angle": "C2-C3-C4", "value_degrees": 119.9}
{"angle": "C2-C3-C13", "value_degrees": 119.8}
{"angle": "C4-C3-C13", "value_degrees": 120.2}
{"angle": "C3-C4-C5", "value_degrees": 119.7}
{"angle": "C4-C5-C6", "value_degrees": 120.4}
{"angle": "C5-C6-C7", "value_degrees": 120.2}
{"angle": "C5-C6-C12", "value_degrees": 119.5}
{"angle": "C7-C6-C12", "value_degrees": 120.3}
{"angle": "C6-C7-C8", "value_degrees": 110.3}
{"angle": "C7-C8-O9", "value_degrees": 126.6}
{"angle": "C7-C8-O10", "value_degrees": 110.8}
{"angle": "O9-C8-O10", "value_degrees": 122.7}
{"angle": "C8-O10-O11", "value_degrees": 110.5}